Enthalpies of isomers of C6H9NO3, computed (gas phase, 298.15 K, machine-learned potential, ±0.8 kJ/mol)

| isomer | ΔH relative to the lowest isomer listed (kJ/mol) |
| --- | --- |
| C=C[C@H](O)N/C=C\C(=O)O | 0.0 |
| C=C[C@H](O)N/C=C/C(=O)O | 16.6 |